Conformers of O=C(Cn1nnc(S(=O)(=O)[C@H]2CCCN2)n1)c1cnns1, calculated (gas phase, atoms numbered as in the SMILES, hydrogens last, from a machine-learned potential, ±0.004 eV)

conformer: shape, ΔE (eV)
1: O1-C2-C3-N4 -141°; C2-C3-N4-N5 -120°; N6-C7-S8-O9 -175°; C7-S8-C11-C12 73°; O1-C2-C17-C18 -159°, 0.000
2: O1-C2-C3-N4 0°; C2-C3-N4-N5 -90°; N6-C7-S8-O9 -44°; C7-S8-C11-C12 75°; O1-C2-C17-C18 -178°, 0.031
3: O1-C2-C3-N4 136°; C2-C3-N4-N5 -64°; N6-C7-S8-O9 -62°; C7-S8-C11-C12 75°; O1-C2-C17-C18 161°, 0.033
4: O1-C2-C3-N4 3°; C2-C3-N4-N5 -93°; N6-C7-S8-O9 -53°; C7-S8-C11-C12 69°; O1-C2-C17-C18 180°, 0.036
5: O1-C2-C3-N4 -3°; C2-C3-N4-N5 92°; N6-C7-S8-O9 27°; C7-S8-C11-C12 75°; O1-C2-C17-C18 179°, 0.038